Bond dissociation enthalpies (computed, gas phase, 298.15 K, ±0.5 kcal/mol):

**CC(=O)C=CC(C=O)Oc1ccccc1**

bond	radicals formed	bond dissociation enthalpy (kcal/mol)
C-C	methyl radical, [CH3] + O=[C]C=CC(C=O)Oc1ccccc1	84.8
C-C	acetyl radical, C[C]=O + [CH]=CC(C=O)Oc1ccccc1	96.5
C-C	[CH]=CC(C)=O + O=C[CH]Oc1ccccc1	85.8
C-C	CC(=O)C=C[CH]Oc1ccccc1 + formyl radical, [CH]=O	59.6
C-O	CC(=O)C=C[CH]C=O + phenoxy radical, [O]c1ccccc1	45.2
C-O	CC(=O)C=CC([O])C=O + phenyl radical, [c]1ccccc1	101.0
C-H	[CH2]C(=O)C=CC(C=O)Oc1ccccc1 + hydrogen atom, [H]	96.9
C-H	CC(=O)[C]=CC(C=O)Oc1ccccc1 + hydrogen atom, [H]	108.7
C-H	CC(=O)C=[C]C(C=O)Oc1ccccc1 + hydrogen atom, [H]	110.3
C-H	CC(=O)C=C[C](C=O)Oc1ccccc1 + hydrogen atom, [H]	74.8
C-H	CC(=O)C=CC([C]=O)Oc1ccccc1 + hydrogen atom, [H]	90.1
C-H	CC(=O)C=CC(C=O)Oc1[c]cccc1 + hydrogen atom, [H]	112.3
C-H	CC(=O)C=CC(C=O)Oc1c[c]ccc1 + hydrogen atom, [H]	112.9
C-H	CC(=O)C=CC(C=O)Oc1cc[c]cc1 + hydrogen atom, [H]	113.9

**Fc1cncc(F)c1**

bond	radicals formed	bond dissociation enthalpy (kcal/mol)
C-F	fluorine atom, [F] + Fc1c[c]cnc1	124.8
C-H	Fc1[c]ncc(F)c1 + hydrogen atom, [H]	109.3
C-H	Fc1[c]c(F)cnc1 + hydrogen atom, [H]	117.7